**Electron affinities of radicals, calculated (isolated molecules, 298.15 K, machine-learned potential, ±2 kJ/mol)**

| radical | anion | electron affinity (kJ/mol) |
| --- | --- | --- |
| CCC1CC[C](C=O)C1 | CCC1CC[C-](C=O)C1 | 145 |
| CCC1CCC([N]C(C)=O)C1 | CCC1CCC([N-]C(C)=O)C1 | 259 |
| [CH2]C(=O)NC1CCC(CC)C1 | [CH2-]C(=O)NC1CCC(CC)C1 | 152 |
| CCC1CC[C](S(C)(=O)=O)C1 | CCC1CC[C-](S(C)(=O)=O)C1 | 165 |
| [CH2]S(=O)(=O)C1CCC(CC)C1 | [CH2-]S(=O)(=O)C1CCC(CC)C1 | 218 |